# Geometry, calculated (isolated molecules, Å, at the energy minimum)

## C[Si](C)(C)COC(=O)CC1CC1, C9H18O2Si

Rotational constants (GHz): 1.293, 0.488, 0.426

30
C[Si](C)(C)COC(=O)CC1CC1 C9H18O2Si
O 1.740 1.712 0.732
H 2.165 -0.162 -1.464
C -0.380 1.816 -0.890
H -1.301 2.356 -1.107
H -0.838 1.473 -4.066
C 0.669 1.402 1.192
H -0.110 -2.438 1.576
H 1.109 -1.075 -0.392
Si -0.218 0.276 -1.980
H 1.353 -1.622 -2.051
H -1.963 -0.980 -0.763
C -0.379 -1.557 2.139
C 0.718 -0.631 2.581
C 1.241 -0.738 -1.421
H 0.461 2.497 -1.016
C 0.020 -1.495 3.589
H -0.560 1.054 2.904
C 0.461 0.858 2.581
H -1.729 -1.647 -2.378
H 0.083 0.014 -4.421
H 0.912 1.457 -3.843
H -1.318 -1.104 1.857
H -2.655 -0.161 -2.164
C -1.788 -0.719 -1.808
H 1.728 -0.914 2.315
O -0.485 1.443 0.509
H -0.658 -1.009 4.275
H 0.562 -2.332 4.002
H 1.155 1.364 3.250
C 0.004 0.862 -3.739

## O[C@@H]1CN(O)CCO1, C4H9NO3

Rotational constants (GHz): 3.304, 1.884, 1.458

17
O[C@@H]1CN(O)CCO1 C4H9NO3
H 0.813 -0.066 1.807
O -1.195 0.595 -1.790
H 1.364 -0.015 -1.735
H 1.344 -2.588 -0.337
H -0.328 -1.431 1.766
O 1.607 -1.777 0.105
C 0.958 0.272 -0.768
N 0.471 -0.921 -0.087
H -1.998 -0.077 0.588
H 0.050 2.128 -1.425
H -1.171 -0.352 -1.615
H -1.480 0.811 2.028
C -0.241 1.192 -0.957
C 0.002 -0.537 1.240
O -0.771 1.558 0.297
C -1.155 0.430 1.064
H 1.731 0.778 -0.180

## O=C(NCc1ccccc1)c1cccc(CO)c1, C15H15NO2

Rotational constants (GHz): 0.963, 0.170, 0.161

33
O=C(NCc1ccccc1)c1cccc(CO)c1 C15H15NO2
H 1.928 2.327 -0.899
O 1.229 1.149 1.079
H 0.206 -4.729 2.086
C 0.859 -1.171 0.724
H 0.858 -0.308 -1.665
N 1.207 0.419 -1.067
H 0.319 2.227 -4.092
C 0.072 2.419 -1.971
H -0.452 2.756 0.079
H -2.622 3.823 -0.461
C 0.383 -3.735 1.697
H -3.320 4.090 -2.820
H -1.595 -3.284 3.709
H 0.031 -0.475 2.562
H 1.990 1.656 -2.532
C 0.022 -2.627 2.467
C -1.545 3.174 -3.604
O 0.123 -3.711 4.645
H 1.275 -4.424 -0.126
H -0.750 -1.853 4.302
C -0.765 2.876 -0.950
C -0.327 2.574 -3.296
H 1.010 -3.356 4.737
C 0.981 -3.564 0.458
H 1.717 -2.161 -0.986
H -1.843 3.289 -4.637
C 1.218 -2.282 -0.034
C -0.614 -2.823 3.817
C 1.378 1.746 -1.636
C -2.374 3.623 -2.584
C 0.274 -1.352 1.978
C -1.981 3.472 -1.257
C 1.109 0.235 0.277

## C=C[C@@H](CO)C[C@@H](Br)C=C, C8H13BrO

Rotational constants (GHz): 1.200, 0.534, 0.457

23
C=C[C@@H](CO)C[C@@H](Br)C=C C8H13BrO
C -0.913 0.646 2.621
H -2.628 -1.102 -2.431
H -1.803 -0.464 -0.183
C -1.204 -0.190 -1.050
H 2.467 -0.329 0.925
H -1.349 0.148 3.475
Br -1.851 1.634 -1.450
H 0.137 -1.041 1.963
C 2.074 0.690 0.819
H -1.170 1.685 2.461
C -0.706 -1.713 -2.981
O 2.424 1.483 1.935
H 0.361 -1.681 -2.817
H 0.205 1.658 0.486
C -1.568 -1.043 -2.217
H -1.061 -2.317 -3.803
H 0.836 0.269 -1.518
C 0.565 0.633 0.593
H 1.866 1.215 2.669
C -0.099 0.005 1.781
C 0.265 -0.148 -0.686
H 0.593 -1.184 -0.552
H 2.558 1.148 -0.043

## C=C[C@@H](CO)C[C@H](Br)C=C, C8H13BrO

Rotational constants (GHz): 1.244, 0.498, 0.445

23
C=C[C@@H](CO)C[C@H](Br)C=C C8H13BrO
H -1.506 -0.716 0.544
H 2.053 1.755 -4.021
H 1.179 -1.440 1.852
C -0.604 -2.440 2.295
H 0.535 1.212 1.717
H -0.992 0.047 3.181
H 1.323 2.723 -2.626
H -1.672 -2.522 2.142
C 1.415 1.781 -3.150
H -0.970 1.655 0.899
H 0.849 -0.242 -3.270
H 1.383 -0.140 -0.265
H -0.132 1.678 -1.079
C 0.760 0.697 -2.736
Br -1.954 0.343 -2.081
C 0.340 -0.367 -0.513
C -0.474 -0.448 0.778
O -1.252 0.842 2.706
C 0.108 -1.497 1.678
C -0.495 0.893 1.515
C -0.096 0.686 -1.520
H 0.337 -1.343 -1.003
H -0.137 -3.157 2.956

## N#C[C@@H]1CN[C@@H](CO)[C@@H]2SCCCC[C@@H]21, C11H18N2OS

Rotational constants (GHz): 0.604, 0.521, 0.308

33
N#C[C@@H]1CN[C@@H](CO)[C@@H]2SCCCC[C@@H]21 C11H18N2OS
H 0.734 0.883 1.279
C -0.543 0.080 -0.855
O 1.836 1.586 -3.317
C 0.775 0.495 -1.517
H 1.724 2.026 -4.160
C 0.548 1.288 -2.786
S -1.495 1.591 -0.487
C 0.269 -0.054 1.591
H -0.296 0.509 3.585
H -3.327 1.868 0.896
H -0.001 2.205 -2.568
C -0.301 -0.804 0.376
H -1.280 2.290 2.291
N 1.066 -3.589 1.947
C -1.788 1.324 2.298
C 0.587 -1.987 -0.070
H 2.495 -2.336 -1.015
C -0.792 0.227 2.654
C 0.851 -2.890 1.051
C 1.885 -1.489 -0.703
H -1.103 -0.506 -1.588
H -2.929 0.167 0.834
H -1.326 -0.704 2.863
H 1.055 -0.656 2.051
H 2.455 -0.917 0.043
H 0.054 -2.556 -0.835
H 2.333 -0.439 -2.398
H -0.029 0.677 -3.486
C -2.500 1.161 0.958
H 1.335 1.131 -0.816
H -2.548 1.369 3.082
N 1.515 -0.710 -1.868
H -1.260 -1.238 0.667